# Isomers of C17H22N2O2, calculated (isolated molecules, 298.15 K, ±0.3 kcal/mol)

| isomer | enthalpy above the lowest of these (kcal/mol) |
| --- | --- |
| C[C@H]1CCC[C@@H](CCc2c(C#N)cccc2C(=O)O)NC1 | 0.0 |
| C[C@H]1CCC[C@H](CCc2c(C#N)cccc2C(=O)O)NC1 | 0.1 |